Bond strengths of Nc1cccc(OCCc2ccccc2)c1 (computed, isolated molecules, 298.15 K, ±3 kJ/mol)

bond  radicals formed                                     bond dissociation enthalpy (kJ/mol)
C-H   Nc1[c]ccc(OCCc2ccccc2)c1 + hydrogen atom ([H])      478
C-H   Nc1cc[c]c(OCCc2ccccc2)c1 + hydrogen atom ([H])      475
C-H   Nc1[c]c(OCCc2ccccc2)ccc1 + hydrogen atom ([H])      475
C-H   Nc1cccc(OCCc2cc[c]cc2)c1 + hydrogen atom ([H])      472
C-H   Nc1cccc(OCCc2[c]cccc2)c1 + hydrogen atom ([H])      471
C-H   Nc1cccc(OCCc2c[c]ccc2)c1 + hydrogen atom ([H])      471
C-H   Nc1c[c]cc(OCCc2ccccc2)c1 + hydrogen atom ([H])      470
C-N   amino radical ([NH2]) + [c]1cccc(OCCc2ccccc2)c1     435
C-C   [CH2]COc1cccc(N)c1 + phenyl radical ([c]1ccccc1)    434
C-O   Nc1c[c]ccc1 + [O]CCc1ccccc1                         427
C-H   Nc1cccc(O[CH]Cc2ccccc2)c1 + hydrogen atom ([H])     404
N-H   [NH]c1cccc(OCCc2ccccc2)c1 + hydrogen atom ([H])     379
C-H   Nc1cccc(OC[CH]c2ccccc2)c1 + hydrogen atom ([H])     375
C-C   [CH2]Oc1cccc(N)c1 + benzyl radical ([CH2]c1ccccc1)  319
C-O   Nc1cccc([O])c1 + [CH2]Cc1ccccc1                     282